## Computed reaction energies (gas phase, 298.15 K, machine-learned potential, ±3 kJ/mol)

{"reaction": "CC(Cl)N1CCN(S(C)(=O)=O)CC1 + hydrogen chloride, Cl -> CCN1CCN(S(C)(=O)=O)CC1 + chlorine, ClCl", "type": "reverse of the chlorination of a saturated carbon", "heat_of_reaction_kj_per_mol": 142.6}
{"reaction": "ethane, CC + CN1CCN(S(C)(=O)=O)CC1 -> CCN1CCN(S(C)(=O)=O)CC1 + methane, C", "type": "reverse of the exchange of groups with methane", "heat_of_reaction_kj_per_mol": -14.5}
{"reaction": "CS(=O)(=O)N1CCN(CCCl)CC1 + hydrogen chloride, Cl -> CCN1CCN(S(C)(=O)=O)CC1 + chlorine, ClCl", "type": "reverse of the chlorination of a saturated carbon", "heat_of_reaction_kj_per_mol": 111.1}
{"reaction": "C=CCc1cccc(CCl)c1Cl + hydrogen chloride, Cl -> C=CCc1cccc(CCl)c1 + chlorine, ClCl", "type": "reverse of the chlorination of the aromatic ring", "heat_of_reaction_kj_per_mol": 122.6}
{"reaction": "ClCCCc1cccc(CCl)c1 -> C=CCc1cccc(CCl)c1 + hydrogen chloride, Cl", "type": "reverse of the addition of hydrogen chloride to the C=C bond", "heat_of_reaction_kj_per_mol": 67.3}
{"reaction": "C=CC(Cl)c1cccc(CCl)c1 + hydrogen chloride, Cl -> C=CCc1cccc(CCl)c1 + chlorine, ClCl", "type": "reverse of the chlorination of a saturated carbon", "heat_of_reaction_kj_per_mol": 120.2}
{"reaction": "CC(Cl)Cc1cccc(CCl)c1 -> C=CCc1cccc(CCl)c1 + hydrogen chloride, Cl", "type": "reverse of the addition of hydrogen chloride to the C=C bond", "heat_of_reaction_kj_per_mol": 76.3}
{"reaction": "CS(=O)(=O)c1cc(C(N)=O)n[nH]1 -> CS(=O)(=O)c1cc(C#N)n[nH]1 + water, O", "type": "reverse of the addition of water to the C≡N bond", "heat_of_reaction_kj_per_mol": 98.7}
{"reaction": "CS(=O)(=O)c1[nH]nc(C#N)c1[N+](=O)[O-] + water, O -> CS(=O)(=O)c1cc(C#N)n[nH]1 + nitric acid, O[N+](=O)[O-]", "type": "reverse of the nitration of the aromatic ring with nitric acid", "heat_of_reaction_kj_per_mol": 83.2}
{"reaction": "N#Cc1cc(S(=O)(=O)CCl)[nH]n1 + hydrogen chloride, Cl -> CS(=O)(=O)c1cc(C#N)n[nH]1 + chlorine, ClCl", "type": "reverse of the chlorination of a saturated carbon", "heat_of_reaction_kj_per_mol": 94.2}
{"reaction": "CS(=O)(=O)c1[nH]nc(C#N)c1Cl + hydrogen chloride, Cl -> CS(=O)(=O)c1cc(C#N)n[nH]1 + chlorine, ClCl", "type": "reverse of the chlorination of the aromatic ring", "heat_of_reaction_kj_per_mol": 99.4}
{"reaction": "CC(CO)C1CC1 -> CC(=CO)C1CC1 + hydrogen, [H][H]", "type": "reverse of the hydrogenation of the C=C bond", "heat_of_reaction_kj_per_mol": 100.4}
{"reaction": "methylcyclopropane, CC1CC1 + CC=CO -> CC(=CO)C1CC1 + methane, C", "type": "reverse of the exchange of groups with methane", "heat_of_reaction_kj_per_mol": -26.5}
{"reaction": "CC(Br)(C(O)Br)C1CC1 -> CC(=CO)C1CC1 + bromine, BrBr", "type": "reverse of the addition of bromine to the C=C bond", "heat_of_reaction_kj_per_mol": 115.7}
{"reaction": "O=C1OC(S)(Cl)CC1S + hydrogen chloride, Cl -> O=C1OC(S)CC1S + chlorine, ClCl", "type": "reverse of the chlorination of a saturated carbon", "heat_of_reaction_kj_per_mol": 116.5}
{"reaction": "O=C1OC(S)CC1(S)Cl + hydrogen chloride, Cl -> O=C1OC(S)CC1S + chlorine, ClCl", "type": "reverse of the chlorination of a saturated carbon", "heat_of_reaction_kj_per_mol": 110.5}
{"reaction": "CC(C)CNC(=O)NC(Cl)Br + hydrogen chloride, Cl -> CC(C)CNC(=O)NCBr + chlorine, ClCl", "type": "reverse of the chlorination of a saturated carbon", "heat_of_reaction_kj_per_mol": 101.9}
{"reaction": "propane, CCC + CCNC(=O)NCBr -> CC(C)CNC(=O)NCBr + methane, C", "type": "reverse of the exchange of groups with methane", "heat_of_reaction_kj_per_mol": -21.4}
{"reaction": "CC(C)CNC(=O)NCN + hydrogen bromide, Br -> CC(C)CNC(=O)NCBr + ammonia, N", "type": "reverse of the exchange of bromine for amino", "heat_of_reaction_kj_per_mol": -15.3}
{"reaction": "CC(C)C(Cl)NC(=O)NCBr + hydrogen chloride, Cl -> CC(C)CNC(=O)NCBr + chlorine, ClCl", "type": "reverse of the chlorination of a saturated carbon", "heat_of_reaction_kj_per_mol": 129.5}
{"reaction": "C=CCC(Cl)(C(=O)C(C)C)S(C)=O -> C=CC=C(C(=O)C(C)C)S(C)=O + hydrogen chloride, Cl", "type": "reverse of the addition of hydrogen chloride to the C=C bond", "heat_of_reaction_kj_per_mol": 25.6}
{"reaction": "C=CC=C(C(=O)C(C)CCl)S(C)=O + hydrogen chloride, Cl -> C=CC=C(C(=O)C(C)C)S(C)=O + chlorine, ClCl", "type": "reverse of the chlorination of a saturated carbon", "heat_of_reaction_kj_per_mol": 116.4}
{"reaction": "CCC=C(C(=O)C(C)C)S(C)=O -> C=CC=C(C(=O)C(C)C)S(C)=O + hydrogen, [H][H]", "type": "reverse of the hydrogenation of the C=C bond", "heat_of_reaction_kj_per_mol": 112.1}
{"reaction": "C=CCC(Br)(C(=O)C(C)C)S(C)=O -> C=CC=C(C(=O)C(C)C)S(C)=O + hydrogen bromide, Br", "type": "reverse of the addition of hydrogen bromide to the C=C bond", "heat_of_reaction_kj_per_mol": 39.2}
{"reaction": "ON=CC1C=C1c1cccs1 + water, O -> O=CC1C=C1c1cccs1 + hydroxylamine, NO", "type": "reverse of the oxime formation", "heat_of_reaction_kj_per_mol": 47.3}
{"reaction": "COC(O)C1C=C1c1cccs1 -> O=CC1C=C1c1cccs1 + methanol, CO", "type": "reverse of the addition of methanol to the carbonyl group", "heat_of_reaction_kj_per_mol": 37.1}
{"reaction": "O=CC1C(O)C1c1cccs1 -> O=CC1C=C1c1cccs1 + water, O", "type": "reverse of the addition of water to the C=C bond", "heat_of_reaction_kj_per_mol": 117.4}
{"reaction": "formaldehyde, C=O + CC1C=C1c1cccs1 -> O=CC1C=C1c1cccs1 + methane, C", "type": "reverse of the exchange of groups with methane", "heat_of_reaction_kj_per_mol": -58.7}